Computed isomers (gas phase, 298.15 K)

**C7H8O3 (±1.9 kJ/mol)**

isomer,enthalpy above the lowest of these (kJ/mol)
C=C/C=C/[C@@H](C=O)C(=O)O,98
Cc1ccc(CC(=O)O)o1,0

**C8H16N2S (±0.9 kJ/mol)**

isomer,enthalpy above the lowest of these (kJ/mol)
NN[C@@H]1CSC[C@@H]2CCC[C@@H]21,9
NN[C@@H]1CSC[C@H]2CCC[C@H]21,8
NN[C@@H]1CSC[C@H]2CCC[C@@H]21,2
NN[C@@H]1CSC[C@@H]2CCC[C@H]21,0

**C6H7F3O3 (±0.9 kJ/mol)**

isomer,enthalpy above the lowest of these (kJ/mol)
CC(=O)CO/C=C\OC(F)(F)F,2
CC(=O)CO/C=C/OC(F)(F)F,0

**C11H9N5O2 (±3 kJ/mol)**

isomer,enthalpy above the lowest of these (kJ/mol)
C#C[C@@H](N)Oc1nc(/N=N/c2ccccc2)no1,406
COc1cnc(C#Cc2ncnnc2OC)cn1,328
CN(C)c1ccc2nc(C#N)ncc2c1[N+](=O)[O-],324
N#CONCc1cncc(Oc2ccncc2)n1,294
C#Cc1cc(NNCC(=O)O)nc2nnccc12,257
C=COC(=O)c1ccc(/C=N/c2nnn[nH]2)cc1,158
O=C(Nc1cnc(O)nc1)c1cnnc2c1CC2,137
N#Cc1cc2cnnnc2c(C(N)=O)c1CCO,109
N#Cc1cccc(NC(=O)c2ncco2)c1NN,77
CC(=O)c1cnccc1C(=O)Nc1cncnn1,73
O=C(Oc1cnncn1)c1cnc2c(c1)CCN2,62
O=Cc1ccccc1NC(=O)Nc1nccnn1,0

**C16H29NO3S (±1.3 kJ/mol)**

isomer,enthalpy above the lowest of these (kJ/mol)
CS(=O)(=O)[C@@]12CCC[C@H]3NCCC[C@@H]3[C@@H]1CCCOCC2,10
CS(=O)(=O)[C@@]12CCC[C@@H]3NCCC[C@H]3[C@H]1CCCOCC2,10
CS(=O)(=O)[C@@]12CCC[C@@H]3NCCC[C@H]3[C@@H]1CCCOCC2,9
CS(=O)(=O)[C@@]12CCC[C@@H]3NCCC[C@@H]3[C@H]1CCCOCC2,0

**C7H10O3 (±0.8 kJ/mol)**

isomer,enthalpy above the lowest of these (kJ/mol)
O=C(O)[C@@H]1CCC=C[C@@H]1O,2
O=C(O)[C@@H]1CCC=C[C@H]1O,0

**C12H11ClO4 (±3 kJ/mol)**

isomer,enthalpy above the lowest of these (kJ/mol)
COC(=O)C(=O)/C=C/[C@@H](O)c1ccc(Cl)cc1,160
O=C(Cc1ccc(Cl)cc1)OC(=O)C[C@@H]1CO1,148
COC(=O)C(=O)CCC(=O)c1ccc(Cl)cc1,85
COC(=O)CC(=O)C(=O)Cc1ccc(Cl)cc1,84
CC(=O)O/C(O)=C/C(=O)Cc1ccc(Cl)cc1,47
O=C(O)CCC(=O)C(=O)Cc1ccc(Cl)cc1,32
COC(=O)[C@@H]1COC(=O)[C@H]1c1ccc(Cl)cc1,31
O=C(O)CCC(=O)/C=C(\O)c1ccc(Cl)cc1,0

**C11H9F3O3 (±1.1 kJ/mol)**

isomer,enthalpy above the lowest of these (kJ/mol)
O=C(/C=C\[C@@H](O)c1ccccc1)OC(F)(F)F,6
O=C(/C=C/[C@@H](O)c1ccccc1)OC(F)(F)F,0